Enthalpies of homolysis, computed (gas phase, 298.15 K, machine-learned potential, ±0.5 kcal/mol):

FCCc1cccc(C2CO2)c1

bond: radicals formed, enthalpy of homolysis (kcal/mol)
C-F: fluorine atom ([F]) + [CH2]Cc1cccc(C2CO2)c1, 113.4
C-C: [CH2]F + [CH2]c1cccc(C2CO2)c1, 80.0
C-C: [CH2]CF + [c]1cccc(C2CO2)c1, 103.8
C-C: FCCc1c[c]ccc1 + [CH]1CO1, 109.8
C-H: F[CH]Cc1cccc(C2CO2)c1 + hydrogen atom ([H]), 99.9
C-H: FC[CH]c1cccc(C2CO2)c1 + hydrogen atom ([H]), 89.8
C-H: FCCc1[c]ccc(C2CO2)c1 + hydrogen atom ([H]), 113.0
C-H: FCCc1c[c]cc(C2CO2)c1 + hydrogen atom ([H]), 112.8
C-H: FCCc1cc[c]c(C2CO2)c1 + hydrogen atom ([H]), 113.2
C-H: FCCc1cccc([C]2CO2)c1 + hydrogen atom ([H]), 97.2
C-H: FCCc1cccc(C2[CH]O2)c1 + hydrogen atom ([H]), 103.6
C-H: FCCc1[c]c(C2CO2)ccc1 + hydrogen atom ([H]), 113.7

C=C(C)c1cc(C(N)=O)on1

C-C: C=[C]c1cc(C(N)=O)on1 + methyl radical ([CH3]), 100.1
C-C: C=[C]C + NC(=O)c1c[c]no1, 120.5
C-C: C=C(C)c1c[c]on1 + N[C]=O, 107.3
C-N: C=C(C)c1cc([C]=O)on1 + amino radical ([NH2]), 103.0
C-H: [CH]=C(C)c1cc(C(N)=O)on1 + hydrogen atom ([H]), 112.4
C-H: [CH2]C(=C)c1cc(C(N)=O)on1 + hydrogen atom ([H]), 90.1
C-H: C=C(C)c1[c]c(C(N)=O)on1 + hydrogen atom ([H]), 122.1
N-H: C=C(C)c1cc(C([NH])=O)on1 + hydrogen atom ([H]), 115.2

NCCC(C=O)C(=O)NCN

C-N: amino radical ([NH2]) + [CH2]CC(C=O)C(=O)NCN, 87.6
C-C: [CH2]N + [CH2]C(C=O)C(=O)NCN, 85.0
C-C: [CH2]CN + NCNC(=O)[CH]C=O, 81.0
C-C: NCC[CH]C(=O)NCN + formyl radical ([CH]=O), 78.5
C-C: NCC[CH]C=O + NCN[C]=O, 79.3
C-N: NCCC([C]=O)C=O + [NH]CN, 99.2
C-N: [NH]C(=O)C(C=O)CCN + [CH2]N, 94.7
C-N: [CH2]NC(=O)C(C=O)CCN + amino radical ([NH2]), 82.2
N-H: [NH]CCC(C=O)C(=O)NCN + hydrogen atom ([H]), 99.5
C-H: N[CH]CC(C=O)C(=O)NCN + hydrogen atom ([H]), 93.2
C-H: NC[CH]C(C=O)C(=O)NCN + hydrogen atom ([H]), 100.9
C-H: NCC[C](C=O)C(=O)NCN + hydrogen atom ([H]), 85.7
C-H: NCCC([C]=O)C(=O)NCN + hydrogen atom ([H]), 90.4
N-H: NCCC(C=O)C(=O)[N]CN + hydrogen atom ([H]), 111.3
C-H: N[CH]NC(=O)C(C=O)CCN + hydrogen atom ([H]), 96.2
N-H: [NH]CNC(=O)C(C=O)CCN + hydrogen atom ([H]), 102.8

CSC(=O)CC(C)=O

C-S: methyl radical ([CH3]) + CC(=O)CC(=O)[S], 78.2
C-S: C[S] + CC(=O)C[C]=O, 75.3
C-C: CS[C]=O + [CH2]C(C)=O, 75.8
C-C: [CH2]C(=O)SC + acetyl radical (C[C]=O), 77.1
C-C: CSC(=O)C[C]=O + methyl radical ([CH3]), 85.7
C-H: [CH2]SC(=O)CC(C)=O + hydrogen atom ([H]), 95.8
C-H: CSC(=O)[CH]C(C)=O + hydrogen atom ([H]), 91.4
C-H: [CH2]C(=O)CC(=O)SC + hydrogen atom ([H]), 96.0

Brc1ccc(C2CC2)[nH]1

C-Br: bromine atom ([Br]) + [c]1ccc(C2CC2)[nH]1, 87.0
C-C: Brc1cc[c][nH]1 + [CH]1CC1, 120.5
C-H: Brc1[c]cc(C2CC2)[nH]1 + hydrogen atom ([H]), 120.4
C-H: Brc1c[c]c(C2CC2)[nH]1 + hydrogen atom ([H]), 119.3
C-H: Brc1ccc([C]2CC2)[nH]1 + hydrogen atom ([H]), 95.9
C-H: Brc1ccc(C2[CH]C2)[nH]1 + hydrogen atom ([H]), 108.9
N-H: BrC1=CC=C(C2CC2)[N]1 + hydrogen atom ([H]), 83.9